Calculated electron affinities of radicals (gas phase, 298.15 K, ±2 kJ/mol):

radical: anion | electron affinity (kJ/mol)
CN(C)CCc1cccc(C[O])c1: CN(C)CCc1cccc(C[O-])c1 | 210.1
FC(F)(F)CC=CC[S]: FC(F)(F)CC=CC[S-] | 227.3
O=C1[CH]C(c2ccc([N+](=O)[O-])cc2)CO1: O=C1[CH-]C(c2ccc([N+](=O)[O-])cc2)CO1 | 234.2
O=C1C[C](Br)C(=O)O1: O=C1C[C-](Br)C(=O)O1 | 267.0
C[Si](C)(C)OC=CC([NH])=O: C[Si](C)(C)OC=CC([NH-])=O | 274.3